# Bond dissociation enthalpies of CC(=O)NCS(=O)(=O)NCC(=O)O, computed (gas phase, 298.15 K, from a machine-learned potential, ±0.6 kcal/mol)

| bond | radicals formed | bond dissociation enthalpy (kcal/mol) |
| --- | --- | --- |
| O-H | CC(=O)NCS(=O)(=O)NCC([O])=O + [H] (hydrogen atom) | 113.1 |
| C-O | CC(=O)NCS(=O)(=O)NC[C]=O + [OH] (hydroxyl radical) | 111.9 |
| N-H | CC(=O)[N]CS(=O)(=O)NCC(=O)O + [H] (hydrogen atom) | 111.8 |
| N-H | CC(=O)NCS(=O)(=O)[N]CC(=O)O + [H] (hydrogen atom) | 106.8 |
| C-N | C[C]=O (acetyl radical) + [NH]CS(=O)(=O)NCC(=O)O | 101.3 |
| C-N | CC([NH])=O + [CH2]S(=O)(=O)NCC(=O)O | 100.6 |
| C-H | [CH2]C(=O)NCS(=O)(=O)NCC(=O)O + [H] (hydrogen atom) | 99.1 |
| C-H | CC(=O)N[CH]S(=O)(=O)NCC(=O)O + [H] (hydrogen atom) | 94.9 |
| C-C | [CH3] (methyl radical) + O=[C]NCS(=O)(=O)NCC(=O)O | 92.1 |
| C-C | [CH2]NS(=O)(=O)CNC(C)=O + O=[C]O | 89.3 |
| C-N | CC(=O)NCS([NH])(=O)=O + [CH2]C(=O)O | 87.5 |
| C-H | CC(=O)NCS(=O)(=O)N[CH]C(=O)O + [H] (hydrogen atom) | 87.1 |
| N-S | CC(=O)NC[S](=O)=O + [NH]CC(=O)O | 76.4 |
| C-S | [CH2]NC(C)=O + O=C(O)CN[S](=O)=O | 71.1 |